Conformers of CC(C)(C)[C@H]1CCC[C@@H](COc2ccncn2)[C@H](S(N)(=O)=O)C1, calculated (gas phase, atoms numbered as in the SMILES, hydrogens last, from a machine-learned potential, ±0.1 kcal/mol)

conformer	shape	ΔE (kcal/mol)
1	C1-C2-C5-C6 168°; C8-C9-C10-O11 -63°; C9-C10-O11-C12 -78°; C10-O11-C12-C13 177°; C9-C18-S19-N20 61°; hydrogen bond N20-H···N17 2.13 Å	0.00
2	C1-C2-C5-C6 169°; C8-C9-C10-O11 -151°; C9-C10-O11-C12 -172°; C10-O11-C12-C13 176°; C9-C18-S19-N20 -56°	1.67
3	C1-C2-C5-C6 51°; C8-C9-C10-O11 -59°; C9-C10-O11-C12 175°; C10-O11-C12-C13 179°; C9-C18-S19-N20 -68°	1.73
4	C1-C2-C5-C6 -70°; C8-C9-C10-O11 -153°; C9-C10-O11-C12 -159°; C10-O11-C12-C13 -17°; C9-C18-S19-N20 -59°	1.80
5	C1-C2-C5-C6 49°; C8-C9-C10-O11 -163°; C9-C10-O11-C12 -174°; C10-O11-C12-C13 -180°; C9-C18-S19-N20 174°	2.19